## Calculated reaction energies (gas phase, 298.15 K, ±0.03 eV)

{"reaction": "CC(CCF)C(C)(C)C + ClCl → CC(CC(F)Cl)C(C)(C)C + Cl", "type": "chlorination of a saturated carbon", "heat_of_reaction_ev": -1.377, "gibbs_energy_of_reaction_ev": -1.346}
{"reaction": "CC(C)COC(=O)C(N)[N+](=O)[O-] + 3 [H][H] → CC(C)COC(=O)C(N)N + 2 O", "type": "reduction of the nitro group with hydrogen", "heat_of_reaction_ev": -4.587, "gibbs_energy_of_reaction_ev": -4.457}
{"reaction": "CC(C)N1CCC(N(C)C)C1 + ClCl → CC(C)N1CCC(N(C)CCl)C1 + Cl", "type": "chlorination of a saturated carbon", "heat_of_reaction_ev": -1.498, "gibbs_energy_of_reaction_ev": -1.478}
{"reaction": "N#CCC1CCOC1=O + ClCl → N#CCC1CC(Cl)OC1=O + Cl", "type": "chlorination of a saturated carbon", "heat_of_reaction_ev": -1.324, "gibbs_energy_of_reaction_ev": -1.299}
{"reaction": "COc1ccc2nc([N+](=O)[O-])[nH]c2c1 + O[N+](=O)[O-] → COc1ccc2nc([N+](=O)[O-])[nH]c2c1[N+](=O)[O-] + O", "type": "nitration of the aromatic ring with nitric acid", "heat_of_reaction_ev": -1.063, "gibbs_energy_of_reaction_ev": -0.995}
{"reaction": "CS(=O)(=O)N1CCCC1=O + ClCl → O=C1CCCN1S(=O)(=O)CCl + Cl", "type": "chlorination of a saturated carbon", "heat_of_reaction_ev": -1.021, "gibbs_energy_of_reaction_ev": -0.985}